Bonds broken and formed (calculated, gas phase, 298.15 K, bond dissociation enthalpies in kJ/mol, machine-learned potential, ±2 kJ/mol)

COCN(C)[N+](=O)[O-] + Br -> CBr + CN(CO)[N+](=O)[O-]; broken C-O in COCN(C)[N+](=O)[O-] 355.3, Br-H in Br 364.7; formed C-Br in CBr 293.5, O-H in CN(CO)[N+](=O)[O-] 452.4; ΔH 720.0 - 745.9 = -25.9 kJ/mol

C#CCCN=C=N + C -> CCCN=C=N + C#C; broken C-C in C#CCCN=C=N 528.4, C-H in C 438.0; formed C-C in CCCN=C=N 380.4, C-H in C#C 557.2; ΔH 966.4 - 937.6 = 28.8 kJ/mol

C#CCN=C=N + [H][H] -> C#C + CN=C=N; broken C-C in C#CCN=C=N 483.3, H-H in [H][H] 435.4; formed C-H in C#C 557.2, C-H in CN=C=N 390.3; ΔH 918.7 - 947.5 = -28.8 kJ/mol

CC(C)(C)CN=C=N + S -> N=C=NCS + CC(C)C; broken C-C in CC(C)(C)CN=C=N 339.4, S-H in S 380.5; formed C-S in N=C=NCS 280.1, C-H in CC(C)C 404.9; ΔH 719.9 - 685.0 = 34.9 kJ/mol